**Computed tautomeric equilibria (gas phase, 298.15 K, from a machine-learned potential, ±0.5 kcal/mol)**

tautomer A	tautomer B	ΔH (A to B) (kcal/mol)	ΔG (A to B) (kcal/mol)
C=C1N=CC(=O)CN1	Cc1ncc(O)cn1	-25.7	-26.4
CC1=NCC(=O)C=N1	Cc1ncc(O)cn1	-19.5	-19.5
C=C1N=CC(O)=CN1	Cc1ncc(O)cn1	-29.0	-28.8
C=C1N=CC(S(C)(=O)=O)=CN1	Cc1ncc(S(C)(=O)=O)cn1	-19.9	-20.5
C=C1N=CC([N+](=O)[O-])=CN1	Cc1ncc([N+](=O)[O-])cn1	-19.8	-20.5
C=C1N=CC([N+](=O)[O-])C=N1	Cc1ncc([N+](=O)[O-])cn1	-30.5	-31.1
C=C1N=CC(=[N+]([O-])O)C=N1	Cc1ncc([N+](=O)[O-])cn1	-27.8	-28.6
ClC1=CNC(=Cc2ccccc2)N=C1	Clc1cnc(Cc2ccccc2)nc1	-20.5	-20.4